Geometry and vibrations, calculated (isolated molecules, Å, at the energy minimum)

**O=CN(Cc1ccncc1)Cc1cccs1, C12H12N2OS**

Harmonic vibrations (cm^-1): 14, 25, 34, 45, 64, 93, 194, 220, 239, 276, 332, 343, 383, 386, 414, 487, 499, 573, 613, 627, 677, 682, 713, 718, 754, 766, 806, 847, 856, 872, 894, 904, 918, 966, 982, 998, 1006, 1008, 1025, 1061, 1092, 1100, 1106, 1186, 1191, 1233, 1239, 1249, 1262, 1278, 1313, 1363, 1364, 1392, 1407, 1427, 1446, 1468, 1482, 1484, 1490, 1531, 1583, 1614, 1649, 1747, 2988, 3027, 3059, 3086, 3126, 3168, 3174, 3187, 3192, 3206, 3225, 3255
Zero-point energy: 578 kJ/mol
Entropy at 298.15 K (vibrations below 60 cm^-1 counted as 60): 505.0 J/(mol K)
Rotational constants (GHz): 0.748, 0.328, 0.245

28
C12H12N2OS
O -1.48 1.94 2.80
C -1.50 1.96 1.59
N -0.69 1.22 0.78
C 0.27 0.31 1.36
C -0.17 -1.13 1.21
C -1.36 -1.57 1.79
C -1.73 -2.89 1.62
N -1.02 -3.79 0.93
C 0.12 -3.36 0.38
C 0.58 -2.05 0.49
C -0.89 1.19 -0.66
C 0.37 1.48 -1.42
C 0.97 0.68 -2.35
C 2.16 1.25 -2.88
C 2.43 2.47 -2.34
S 1.26 2.93 -1.18
H -2.18 2.60 1.02
H 0.36 0.57 2.41
H 1.24 0.45 0.87
H -1.97 -0.89 2.36
H -2.65 -3.26 2.06
H 0.68 -4.09 -0.18
H 1.51 -1.76 0.02
H -1.67 1.92 -0.89
H -1.26 0.21 -0.97
H 0.57 -0.29 -2.64
H 2.78 0.77 -3.63
H 3.27 3.12 -2.55

**C=C(C)CN(C)[N+](=O)[O-], C5H10N2O2**

Harmonic vibrations (cm^-1): 63, 79, 91, 159, 188, 212, 279, 308, 381, 408, 450, 520, 610, 661, 739, 786, 829, 871, 928, 948, 989, 1027, 1054, 1070, 1141, 1172, 1292, 1316, 1324, 1355, 1378, 1423, 1452, 1463, 1478, 1490, 1491, 1501, 1516, 1601, 1707, 3032, 3046, 3082, 3095, 3134, 3135, 3144, 3149, 3176, 3233
Zero-point energy: 413 kJ/mol
Entropy at 298.15 K (vibrations below 60 cm^-1 counted as 60): 405.8 J/(mol K)
Rotational constants (GHz): 2.763, 1.216, 1.056

19
C5H10N2O2
C 2.16 0.75 -0.52
C 1.20 0.01 0.06
C 1.01 -0.06 1.54
C 0.27 -0.81 -0.79
N -1.14 -0.43 -0.61
C -1.51 0.95 -0.85
N -1.81 -1.04 0.42
O -1.39 -2.12 0.82
O -2.81 -0.47 0.83
H 2.27 0.78 -1.59
H 2.85 1.33 0.08
H 0.02 0.29 1.83
H 1.74 0.56 2.06
H 1.10 -1.08 1.90
H 0.49 -0.67 -1.84
H 0.34 -1.87 -0.55
H -1.31 1.59 0.01
H -0.91 1.29 -1.69
H -2.56 1.01 -1.11

**CC#CCN(C)[N+](=O)[O-], C5H8N2O2**

Harmonic vibrations (cm^-1): 2, 46, 63, 113, 178, 191, 220, 334, 354, 370, 419, 502, 606, 654, 763, 794, 868, 952, 1011, 1056, 1059, 1139, 1163, 1174, 1283, 1334, 1352, 1378, 1420, 1458, 1480, 1491, 1492, 1493, 1513, 1621, 2319, 3047, 3053, 3090, 3129, 3130, 3136, 3155, 3184
Zero-point energy: 350 kJ/mol
Entropy at 298.15 K (vibrations below 60 cm^-1 counted as 60): 418.1 J/(mol K)
Rotational constants (GHz): 2.634, 0.971, 0.914

17
C5H8N2O2
C -0.77 0.03 3.08
C -0.84 -0.16 1.63
C -0.91 -0.31 0.44
C -0.94 -0.46 -1.02
N 0.28 0.02 -1.67
C 1.51 -0.67 -1.32
N 0.40 1.41 -1.66
O -0.63 2.06 -1.61
O 1.53 1.86 -1.74
H -0.62 1.08 3.31
H 0.05 -0.55 3.50
H -1.70 -0.30 3.55
H -1.78 0.07 -1.45
H -1.03 -1.51 -1.29
H 2.29 -0.41 -2.04
H 1.30 -1.73 -1.39
H 1.85 -0.43 -0.31

**CC(=O)CN(C)[N+](=O)[O-], C4H8N2O3**

Harmonic vibrations (cm^-1): 46, 83, 109, 126, 159, 164, 288, 342, 388, 418, 459, 568, 617, 696, 786, 820, 853, 886, 984, 1031, 1063, 1139, 1176, 1208, 1302, 1337, 1363, 1385, 1404, 1444, 1472, 1477, 1486, 1490, 1519, 1618, 1792, 3044, 3060, 3074, 3114, 3132, 3145, 3168, 3178
Zero-point energy: 349 kJ/mol
Entropy at 298.15 K (vibrations below 60 cm^-1 counted as 60): 405.5 J/(mol K)
Rotational constants (GHz): 2.837, 1.251, 1.099

17
C4H8N2O3
C -2.04 -1.59 0.13
C -0.79 -0.81 0.41
O -0.27 -0.75 1.50
C -0.18 -0.08 -0.78
N 0.82 0.90 -0.41
C 2.15 0.44 -0.03
N 0.32 1.92 0.38
O 1.13 2.58 1.00
O -0.88 2.11 0.33
H -1.94 -2.17 -0.79
H -2.27 -2.24 0.97
H -2.86 -0.88 -0.03
H 0.31 -0.81 -1.43
H -0.96 0.40 -1.36
H 2.17 0.03 0.97
H 2.43 -0.32 -0.75
H 2.85 1.27 -0.11

**CC(C)CN(C)[N+](=O)[O-], C5H12N2O2**

Harmonic vibrations (cm^-1): 65, 85, 98, 165, 204, 230, 255, 271, 323, 361, 394, 431, 454, 613, 682, 783, 826, 862, 906, 936, 964, 983, 1035, 1110, 1148, 1160, 1208, 1233, 1311, 1329, 1338, 1359, 1387, 1405, 1412, 1430, 1461, 1482, 1493, 1493, 1502, 1512, 1520, 1520, 1597, 3020, 3032, 3035, 3042, 3062, 3105, 3108, 3116, 3119, 3129, 3146, 3170
Zero-point energy: 475 kJ/mol
Entropy at 298.15 K (vibrations below 60 cm^-1 counted as 60): 411.6 J/(mol K)
Rotational constants (GHz): 2.750, 1.107, 0.984

21
C5H12N2O2
C 1.33 0.97 1.81
C 0.76 0.13 0.68
C 1.54 0.35 -0.62
C -0.72 0.45 0.52
N -1.40 -0.32 -0.51
C -1.41 -1.77 -0.44
N -1.40 0.19 -1.78
O -1.63 -0.59 -2.69
O -1.22 1.40 -1.91
H 0.79 0.79 2.74
H 1.25 2.03 1.57
H 2.38 0.74 1.98
H 0.86 -0.93 0.95
H 1.16 -0.26 -1.43
H 2.59 0.11 -0.48
H 1.47 1.40 -0.93
H -0.86 1.50 0.29
H -1.25 0.23 1.45
H -1.46 -2.02 0.62
H -0.51 -2.21 -0.88
H -2.27 -2.16 -0.95

**CN(CC(=O)O)[N+](=O)[O-], C3H6N2O4**

Harmonic vibrations (cm^-1): 50, 82, 107, 162, 166, 308, 344, 414, 436, 497, 604, 616, 652, 712, 790, 873, 888, 969, 1044, 1140, 1166, 1180, 1300, 1333, 1338, 1362, 1430, 1448, 1476, 1490, 1519, 1625, 1832, 3059, 3097, 3144, 3159, 3178, 3771
Zero-point energy: 292 kJ/mol
Entropy at 298.15 K (vibrations below 60 cm^-1 counted as 60): 391.4 J/(mol K)
Rotational constants (GHz): 2.918, 1.241, 1.103

15
C3H6N2O4
C 1.52 -0.13 -0.96
N 0.60 0.71 -0.20
C 0.02 0.18 1.01
C -1.04 -0.87 0.74
O -1.30 -1.32 -0.35
O -1.64 -1.26 1.87
N -0.29 1.43 -0.98
O 0.02 1.61 -2.14
O -1.28 1.86 -0.42
H 2.17 -0.62 -0.24
H 2.13 0.50 -1.61
H 1.00 -0.87 -1.55
H -0.42 0.97 1.60
H 0.82 -0.28 1.59
H -2.30 -1.92 1.64